Reaction energies, computed (gas phase, 298.15 K, ±0.7 kcal/mol):

{"reaction": "O=[N+]([O-])CS(=O)(=O)NCCO + chlorine (ClCl) -> O=[N+]([O-])C(Cl)S(=O)(=O)NCCO + hydrogen chloride (Cl)", "type": "chlorination of a saturated carbon", "delta_h_kcal_per_mol": -20.3, "gibbs_energy_of_reaction_kcal_per_mol": -20.7}
{"reaction": "O=[N+]([O-])CS(=O)(=O)NCCO -> C=CNS(=O)(=O)C[N+](=O)[O-] + water (O)", "type": "loss of water", "delta_h_kcal_per_mol": 8.9, "gibbs_energy_of_reaction_kcal_per_mol": -3.2}
{"reaction": "O=[N+]([O-])CS(=O)(=O)NCCO -> O=CCNS(=O)(=O)C[N+](=O)[O-] + hydrogen ([H][H])", "type": "loss of hydrogen from the alcohol", "delta_h_kcal_per_mol": 20.3, "gibbs_energy_of_reaction_kcal_per_mol": 11.1}
{"reaction": "O=[N+]([O-])CS(=O)(=O)NCCO + methane (C) -> CCNS(=O)(=O)C[N+](=O)[O-] + methanol (CO)", "type": "exchange of groups with methane", "delta_h_kcal_per_mol": 7.7, "gibbs_energy_of_reaction_kcal_per_mol": 4.4}
{"reaction": "CN(C)C(=O)CC#N + chlorine (ClCl) -> CN(C)C(=O)C(Cl)C#N + hydrogen chloride (Cl)", "type": "chlorination of a saturated carbon", "delta_h_kcal_per_mol": -20.9, "gibbs_energy_of_reaction_kcal_per_mol": -20.6}
{"reaction": "CN(C)C(=O)CC#N + chlorine (ClCl) -> CN(CCl)C(=O)CC#N + hydrogen chloride (Cl)", "type": "chlorination of a saturated carbon", "delta_h_kcal_per_mol": -29.3, "gibbs_energy_of_reaction_kcal_per_mol": -28.6}
{"reaction": "CN(C)C(=O)CC#N + methane (C) -> acetonitrile (CC#N) + CC(=O)N(C)C", "type": "exchange of groups with methane", "delta_h_kcal_per_mol": -0.9, "gibbs_energy_of_reaction_kcal_per_mol": -2.6}
{"reaction": "CN(C)C(=O)CC#N + water (O) -> dimethylamine (CNC) + N#CCC(=O)O", "type": "hydrolysis of the C(=O)-N bond", "delta_h_kcal_per_mol": 8.5, "gibbs_energy_of_reaction_kcal_per_mol": 7.4}
{"reaction": "CSC(C)(C)Cc1ccccc1 + chlorine (ClCl) -> CSC(C)(CCl)Cc1ccccc1 + hydrogen chloride (Cl)", "type": "chlorination of a saturated carbon", "delta_h_kcal_per_mol": -29.0, "gibbs_energy_of_reaction_kcal_per_mol": -28.3}
{"reaction": "CSC(C)(C)Cc1ccccc1 + methane (C) -> ethylbenzene (CCc1ccccc1) + CSC(C)C", "type": "exchange of groups with methane", "delta_h_kcal_per_mol": 5.1, "gibbs_energy_of_reaction_kcal_per_mol": 1.1}
{"reaction": "CSC(C)(C)Cc1ccccc1 + methane (C) -> CSC(C)(C)C + toluene (Cc1ccccc1)", "type": "exchange of groups with methane", "delta_h_kcal_per_mol": 2.7, "gibbs_energy_of_reaction_kcal_per_mol": -1.2}
{"reaction": "CSC(C)(C)Cc1ccccc1 + chlorine (ClCl) -> CSC(C)(C)Cc1cccc(Cl)c1 + hydrogen chloride (Cl)", "type": "chlorination of the aromatic ring", "delta_h_kcal_per_mol": -29.7, "gibbs_energy_of_reaction_kcal_per_mol": -29.1}